Bond lengths and angles (calculated, isolated molecules, atoms numbered as in the SMILES, hydrogens last)

**CCc1ccc2ccc(Cl)cc2n1**

bond     length (Å)
C1-C2    1.528
C2-C3    1.501
C3:C4    1.421
C4:C5    1.366
C5:C6    1.414
C6:C7    1.415
C7:C8    1.370
C8:C9    1.411
C9-Cl10  1.731
C9:C11   1.368
C11:C12  1.415
C12:N13  1.364
N13:C3   1.316
C12:C6   1.415

angle        value (degrees)
C1-C2-C3     111.1
C2-C3-C4     119.9
C2-C3-N13    117.3
C4-C3-N13    122.8
C3-C4-C5     119.5
C4-C5-C6     119.1
C5-C6-C7     123.2
C5-C6-C12    117.5
C7-C6-C12    119.4
C6-C7-C8     120.7
C7-C8-C9     119.2
C8-C9-Cl10   118.2
C8-C9-C11    122.0
Cl10-C9-C11  119.8

**CCc1ccc2ccc(Cl)nc2c1**

bond     length (Å)
C1-C2    1.528
C2-C3    1.503
C3:C4    1.418
C4:C5    1.370
C5:C6    1.414
C6:C7    1.414
C7:C8    1.366
C8:C9    1.415
C9-Cl10  1.736
C9:N11   1.297
N11:C12  1.368
C12:C13  1.413
C13:C3   1.374
C12:C6   1.414

angle        value (degrees)
C1-C2-C3     111.8
C2-C3-C4     119.5
C2-C3-C13    121.4
C4-C3-C13    119.1
C3-C4-C5     121.2
C4-C5-C6     120.3
C5-C6-C7     123.3
C5-C6-C12    119.0
C7-C6-C12    117.8
C6-C7-C8     119.6
C7-C8-C9     117.4
C8-C9-Cl10   117.1
C8-C9-N11    125.7
Cl10-C9-N11  117.1

**CCc1ccc2ccc(N(C)C)cc2n1**

bond     length (Å)
C1-C2    1.528
C2-C3    1.502
C3:C4    1.419
C4:C5    1.368
C5:C6    1.410
C6:C7    1.414
C7:C8    1.368
C8:C9    1.428
C9-N10   1.388
N10-C11  1.451
N10-C12  1.447
C9:C13   1.386
C13:C14  1.411
C14:N15  1.366
N15:C3   1.316
C14:C6   1.415

angle       value (degrees)
C1-C2-C3    111.0
C2-C3-C4    119.8
C2-C3-N15   117.0
C4-C3-N15   123.1
C3-C4-C5    119.2
C4-C5-C6    119.1
C5-C6-C7    123.8
C5-C6-C14   117.9
C7-C6-C14   118.3
C6-C7-C8    121.2
C7-C8-C9    121.1
C8-C9-N10   119.9
C8-C9-C13   118.2
N10-C9-C13  121.9

**CCc1ccc2ccc(N(C)C)nc2c1**

bond     length (Å)
C1-C2    1.528
C2-C3    1.504
C3:C4    1.417
C4:C5    1.371
C5:C6    1.412
C6:C7    1.416
C7:C8    1.362
C8:C9    1.433
C9-N10   1.375
N10-C11  1.448
N10-C12  1.451
C9:N13   1.319
N13:C14  1.361
C14:C15  1.415
C15:C3   1.375
C14:C6   1.413

angle       value (degrees)
C1-C2-C3    112.0
C2-C3-C4    119.5
C2-C3-C15   121.2
C4-C3-C15   119.2
C3-C4-C5    120.7
C4-C5-C6    120.4
C5-C6-C7    123.5
C5-C6-C14   119.5
C7-C6-C14   116.9
C6-C7-C8    120.1
C7-C8-C9    118.8
C8-C9-N10   120.1
C8-C9-N13   122.4
N10-C9-N13  117.5

**CCc1ccc2ccc(N)nc2c1**

bond     length (Å)
C1-C2    1.528
C2-C3    1.504
C3:C4    1.416
C4:C5    1.371
C5:C6    1.412
C6:C7    1.418
C7:C8    1.361
C8:C9    1.426
C9-N10   1.380
C9:N11   1.311
N11:C12  1.365
C12:C13  1.413
C13:C3   1.376
C12:C6   1.414

angle       value (degrees)
C1-C2-C3    111.9
C2-C3-C4    119.5
C2-C3-C13   121.2
C4-C3-C13   119.2
C3-C4-C5    120.8
C4-C5-C6    120.4
C5-C6-C7    123.3
C5-C6-C12   119.4
C7-C6-C12   117.4
C6-C7-C8    119.6
C7-C8-C9    118.6
C8-C9-N10   118.9
C8-C9-N11   123.7
N10-C9-N11  117.4

**CCc1ccc2ccc(O)nc2c1**

bond     length (Å)
C1-C2    1.528
C2-C3    1.504
C3:C4    1.416
C4:C5    1.371
C5:C6    1.413
C6:C7    1.418
C7:C8    1.363
C8:C9    1.419
C9-O10   1.349
C9:N11   1.301
N11:C12  1.368
C12:C13  1.412
C13:C3   1.376
C12:C6   1.413

angle       value (degrees)
C1-C2-C3    112.0
C2-C3-C4    119.6
C2-C3-C13   121.3
C4-C3-C13   119.1
C3-C4-C5    120.9
C4-C5-C6    120.4
C5-C6-C7    123.2
C5-C6-C12   119.1
C7-C6-C12   117.7
C6-C7-C8    119.8
C7-C8-C9    117.6
C8-C9-O10   116.6
C8-C9-N11   125.2
O10-C9-N11  118.2